Computed geometry (gas phase, Å, at the energy minimum)

C/C=C\C=C\CC, C7H12:

Rotational constants (GHz): 8.060, 0.934, 0.889

19
C7H12
H 2.17 -2.26 0.56
C 0.67 -1.29 1.78
H -1.93 -0.34 -1.31
C -1.32 1.59 -1.80
H 1.28 -0.41 2.00
H 0.40 0.97 0.28
H 0.96 -3.36 1.22
C -0.47 2.81 -1.65
C -0.28 -0.96 0.68
C -0.31 0.19 0.00
C 1.56 -2.48 1.44
H -1.09 3.68 -1.44
H 0.11 -1.52 2.69
H 0.27 2.72 -0.86
C -1.24 0.46 -1.08
H -2.07 1.63 -2.58
H -0.99 -1.74 0.40
H 2.23 -2.72 2.26
H 0.06 3.03 -2.58

CS(=O)(=O)C[C@H](Br)C(F)(F)F, C4H6BrF3O2S:

Rotational constants (GHz): 0.970, 0.508, 0.384

17
C4H6BrF3O2S
C -1.41 -1.84 0.96
C -0.11 0.07 -0.71
H -1.16 -1.30 1.86
O -0.52 -2.38 -1.41
S -0.12 -1.66 -0.24
O 1.13 -1.93 0.40
C 0.67 0.97 0.23
F 0.07 2.93 -0.96
F 1.80 3.04 0.32
H -2.35 -1.50 0.53
F 1.89 1.92 -1.52
H -1.45 -2.91 1.15
H -1.14 0.41 -0.86
H 0.39 0.03 -1.68
H 1.56 0.46 0.59
Br -0.36 1.45 1.80
C 1.10 2.24 -0.48

Cc1c[nH]cc1NC(=O)c1ccc(P(C)C)c2snnc12, C14H15N4OPS:

Rotational constants (GHz): 0.653, 0.127, 0.109

36
C14H15N4OPS
H 2.46 -0.36 -6.27
O 0.48 -2.51 -1.10
H -1.42 -1.00 5.32
H -1.41 -1.74 3.20
C -0.59 1.73 4.91
H 0.19 0.97 5.00
C 2.08 -0.67 -5.31
C 1.22 -0.86 -3.26
C -1.07 1.18 1.58
H -0.45 -2.56 1.09
C -0.27 -0.66 0.19
H 1.43 -3.07 -3.20
C -2.34 -0.42 5.22
H -0.21 2.56 4.31
N -0.58 2.89 -0.13
H 2.38 -2.75 -5.51
H -0.83 2.12 5.90
H 1.72 2.02 -5.15
H 1.96 1.99 -3.40
N 0.65 -0.46 -2.04
N -0.26 1.72 -0.53
C -1.17 -1.02 2.43
C 0.32 -1.30 -1.04
C -1.40 0.32 2.65
H 0.48 0.53 -1.91
H -3.13 -1.06 4.82
C -0.62 -1.50 1.23
P -2.12 1.06 4.16
C 1.39 1.55 -4.22
C -0.51 0.71 0.38
N 2.06 -1.99 -4.94
S -1.24 2.88 1.44
C 1.54 -2.12 -3.69
H -2.65 -0.08 6.20
H 0.34 1.83 -4.06
C 1.56 0.07 -4.28

OCC/C(=N/[C@H]1CC[C@H](S)O1)[C@@H]1CCC[C@@](F)(S)[C@H](C#CF)C1, C16H23F2NO2S2:

Rotational constants (GHz): 0.244, 0.163, 0.120

46
C16H23F2NO2S2
C -0.74 -0.42 -0.55
C 1.29 -3.00 -1.40
H 0.25 4.45 -0.34
S 2.44 -3.09 -2.80
H -0.13 -4.16 -2.48
H -1.67 1.69 2.75
H 0.50 3.14 2.40
C -1.66 -1.29 -1.40
C -0.13 3.80 0.44
C 0.36 -1.21 0.20
H -1.06 4.19 0.82
C 0.94 3.59 1.51
H -0.22 0.26 -1.22
C -1.49 0.42 0.47
C -0.30 2.39 -0.10
C 1.85 2.57 0.83
H -3.72 1.40 1.87
H -0.67 -3.63 -0.90
H -1.67 -2.56 -3.11
C 2.80 -1.59 -0.05
C 1.51 -1.62 -0.74
C -0.15 -3.30 -1.80
H -2.03 -1.14 1.81
H -0.05 -2.08 0.71
S 3.09 3.32 -0.28
C -3.17 0.60 2.37
H 2.36 1.91 1.53
O -2.24 1.13 3.29
F 1.63 -3.98 -0.47
H 0.78 -0.56 0.96
H -0.26 -1.53 -3.05
N -1.28 1.66 0.70
F 4.96 -1.48 1.15
H 1.46 4.49 1.79
H -3.88 0.01 2.94
H -2.24 -1.96 -0.76
C 3.84 -1.53 0.53
C -2.51 -0.29 1.32
H -2.37 -0.64 -1.91
H 1.55 -0.89 -1.55
H 2.00 -4.27 -3.25
H -3.29 -0.70 0.67
O 1.00 1.79 0.00
H -0.58 2.37 -1.15
C -0.93 -2.14 -2.43
H 3.82 3.89 0.69

OCC/C(=N/[C@H]1CC[C@@H](S)O1)[C@H]1CCC[C@@](F)(S)[C@H](C#CF)C1, C16H23F2NO2S2:

Rotational constants (GHz): 0.308, 0.140, 0.118

46
C16H23F2NO2S2
H -1.92 -4.66 -1.98
H 1.03 5.01 2.10
C 1.70 1.15 0.40
C 0.02 -3.72 -1.55
S -3.40 -1.86 -0.88
H 0.59 -4.37 -0.89
H 3.09 2.67 -0.19
C 0.21 -2.25 -1.22
H 1.20 -0.56 2.60
F 1.47 2.06 -4.24
C 0.29 -0.88 0.70
C 1.65 2.19 -2.98
O -0.88 -1.61 -1.86
H -1.74 -4.02 -0.35
C 1.82 2.32 -1.80
H -0.54 -1.69 3.97
H -1.10 1.41 -1.16
H -1.44 -2.08 2.51
C 0.47 0.39 -0.11
H -2.40 -2.51 -2.87
H -0.56 2.33 1.71
H -0.60 4.60 0.45
H -0.37 0.18 2.43
H 0.33 -3.90 -2.58
H 1.12 -1.83 -1.65
H -1.66 0.51 0.21
H -2.87 -2.14 0.32
H 2.56 0.49 0.31
H -1.99 2.74 0.78
C -0.23 3.66 0.04
C 1.28 3.69 0.18
C 2.03 2.45 -0.35
H 0.44 -3.22 1.86
C -0.43 -1.91 2.91
C 0.20 -0.72 2.20
S 1.83 3.96 1.89
H 1.60 1.39 1.46
F 1.72 4.77 -0.58
C -2.01 -2.49 -1.85
H 0.68 0.11 -1.13
H -0.44 3.67 -1.03
N 0.17 -2.06 0.22
C -0.93 2.47 0.69
C -1.49 -3.86 -1.39
C -0.86 1.18 -0.12
O 0.35 -3.08 2.81